Reaction energies (calculated, gas phase, 298.15 K, ±0.03 eV)

| reaction | type | heat of reaction (eV) | ΔG (eV) |
| --- | --- | --- | --- |
| COS(C)(=O)=O (methyl methanesulfonate) + ClCl (chlorine) -> CS(=O)(=O)OCCl + Cl (hydrogen chloride) | chlorination of a saturated carbon | -1.109 | -1.093 |
| COS(C)(=O)=O (methyl methanesulfonate) + O (water) -> CO (methanol) + CS(=O)(=O)O | hydrolysis of the sulfonate or sulfate | 0.206 | 0.168 |
| COS(C)(=O)=O (methyl methanesulfonate) + ClCl (chlorine) -> COS(=O)(=O)CCl + Cl (hydrogen chloride) | chlorination of a saturated carbon | -0.907 | -0.888 |
| COS(C)(=O)=O (methyl methanesulfonate) + N (ammonia) -> CN (methylamine) + CS(=O)(=O)O | exchange of methylsulfonyloxy for amino | 0.039 | 0.006 |
| O=C(O)c1ncoc1F + CO (methanol) -> COC(=O)c1ncoc1F + O (water) | esterification with methanol | -0.220 | -0.178 |
| O=C(O)c1ncoc1F + ClCl (chlorine) -> O=C(O)c1nc(Cl)oc1F + Cl (hydrogen chloride) | chlorination of the aromatic ring | -1.060 | -1.049 |
| O=C(O)c1ncoc1F + O[N+](=O)[O-] (nitric acid) -> O=C(O)c1nc([N+](=O)[O-])oc1F + O (water) | nitration of the aromatic ring with nitric acid | -0.720 | -0.677 |
| O=C(O)c1ncoc1F + C (methane) -> Cc1ncoc1F + O=CO (formic acid) | exchange of groups with methane | 0.200 | 0.095 |
| CC(CO)CF + ClCl (chlorine) -> CC(Cl)(CO)CF + Cl (hydrogen chloride) | chlorination of a saturated carbon | -1.396 | -1.358 |
| CC(CO)CF + C (methane) -> CC(C)CO + CF (fluoromethane) | exchange of groups with methane | 0.274 | 0.206 |
| CC(CO)CF -> C=C(C)CF + O (water) | loss of water | 0.349 | -0.151 |
| CC(CO)CF -> CC(C=O)CF + [H][H] (hydrogen) | loss of hydrogen from the alcohol | 0.789 | 0.393 |
| N=C(CS)C1CC1 + [H][H] (hydrogen) -> NC(CS)C1CC1 | hydrogenation of the C=N bond | -0.849 | -0.467 |
| N=C(CS)C1CC1 + C (methane) -> CCS + N=CC1CC1 | exchange of groups with methane | 0.341 | 0.247 |
| N=C(CS)C1CC1 + C (methane) -> CC1CC1 (methylcyclopropane) + N=CCS | exchange of groups with methane | 0.422 | 0.326 |
| N=C(CS)C1CC1 + ClCl (chlorine) -> N=C(C(S)Cl)C1CC1 + Cl (hydrogen chloride) | chlorination of a saturated carbon | -1.156 | -1.126 |
| CC(=O)C(C)CN(C)C + NO (hydroxylamine) -> CC(=NO)C(C)CN(C)C + O (water) | oxime formation | -0.481 | -0.414 |
| CC(=O)C(C)CN(C)C + C#N (hydrogen cyanide) -> CC(CN(C)C)C(C)(O)C#N | addition of hydrogen cyanide to the carbonyl group | -0.695 | -0.147 |
| CC(=O)C(C)CN(C)C + O (water) -> CC(CN(C)C)C(C)(O)O | hydration of the carbonyl group | -0.394 | 0.160 |
| CC(=O)C(C)CN(C)C + C (methane) -> CC (ethane) + CC(C=O)CN(C)C | exchange of groups with methane | 0.425 | 0.392 |
| O=CCCC(=O)CF + NO (hydroxylamine) -> O=CCCC(CF)=NO + O (water) | oxime formation | -0.458 | -0.368 |
| O=CCCC(=O)CF + O (water) -> O=CCCC(O)(O)CF | hydration of the carbonyl group | -0.355 | 0.198 |
| O=CCCC(=O)CF + [H][H] (hydrogen) -> O=C(CF)CCCO | hydrogenation of the C=O bond | -0.677 | -0.292 |
| O=CCCC(=O)CF + CN (methylamine) -> CN=C(CF)CCC=O + O (water) | imine formation with methylamine | 0.038 | 0.078 |
| CCc1c[nH]c(F)n1 + ClCl (chlorine) -> CCc1nc(F)[nH]c1Cl + Cl (hydrogen chloride) | chlorination of the aromatic ring | -1.129 | -1.113 |
| CCc1c[nH]c(F)n1 + ClCl (chlorine) -> CC(Cl)c1c[nH]c(F)n1 + Cl (hydrogen chloride) | chlorination of a saturated carbon | -1.280 | -1.248 |
| CCc1c[nH]c(F)n1 + ClCl (chlorine) -> Fc1nc(CCCl)c[nH]1 + Cl (hydrogen chloride) | chlorination of a saturated carbon | -1.264 | -1.234 |
| CCc1c[nH]c(F)n1 + O[N+](=O)[O-] (nitric acid) -> CCc1nc(F)[nH]c1[N+](=O)[O-] + O (water) | nitration of the aromatic ring with nitric acid | -1.247 | -1.176 |